# Electron affinities of radicals, computed (isolated molecules, 298.15 K, ±0.6 kcal/mol)

{"radical": "[CH2]C(=O)Nc1cc(-c2ccccc2)on1", "anion": "[CH2-]C(=O)Nc1cc(-c2ccccc2)on1", "electron_affinity_kcal_per_mol": 50.1}
{"radical": "[CH2]C(=O)Nc1cc(-c2cccs2)on1", "anion": "[CH2-]C(=O)Nc1cc(-c2cccs2)on1", "electron_affinity_kcal_per_mol": 50.6}
{"radical": "CC(=O)[CH]c1ccon1", "anion": "CC(=O)[CH-]c1ccon1", "electron_affinity_kcal_per_mol": 51.7}
{"radical": "[CH2]C(=O)Cc1ccon1", "anion": "[CH2-]C(=O)Cc1ccon1", "electron_affinity_kcal_per_mol": 51.8}
{"radical": "CC(=O)[N]c1cc(-c2ccccc2)on1", "anion": "CC(=O)[N-]c1cc(-c2ccccc2)on1", "electron_affinity_kcal_per_mol": 73.3}
{"radical": "CC(=O)[N]c1cc(-c2cccs2)on1", "anion": "CC(=O)[N-]c1cc(-c2cccs2)on1", "electron_affinity_kcal_per_mol": 73.6}